Computed addition of methanol to the carbonyl group with CO by substituent (gas phase, 298.15 K, ±0.02 eV)

| substituent | molecule | product | reaction enthalpy (eV) |
| --- | --- | --- | --- |
| methylsulfonyl | CCC(=O)CS(C)(=O)=O | CCC(O)(CS(C)(=O)=O)OC | -0.506 |
| bromo | CCC(=O)CBr | CCC(O)(CBr)OC | -0.474 |
| acetoxy | CCC(=O)COC(C)=O | CCC(O)(COC(C)=O)OC | -0.463 |
| diazomethyl | CCC(=O)CC=[N+]=[N-] | CCC(O)(CC=[N+]=[N-])OC | -0.462 |
| aminomethyl | CCC(=O)CCN | CCC(O)(CCN)OC | -0.450 |
| methylsulfonyloxy | CCC(=O)COS(C)(=O)=O | CCC(O)(COS(C)(=O)=O)OC | -0.449 |
| vinyl | C=CCC(=O)CC | C=CCC(O)(CC)OC | -0.439 |
| 4-nitrophenyl | CCC(=O)Cc1ccc([N+](=O)[O-])cc1 | CCC(O)(Cc1ccc([N+](=O)[O-])cc1)OC | -0.439 |
| ethynyl | C#CCC(=O)CC | C#CCC(O)(CC)OC | -0.438 |
| fluoromethyl | CCC(=O)CCF | CCC(O)(CCF)OC | -0.426 |
| methoxymethyl | CCC(=O)CCOC | CCC(O)(CCOC)OC | -0.319 |
| tert-butyl | CCC(=O)CC(C)(C)C | CCC(O)(CC(C)(C)C)OC | -0.223 |